# Bonds broken and formed, computed (isolated molecules, 298.15 K, bond dissociation enthalpies in kcal/mol, ±0.5 kcal/mol)

NN1CCCC1=O + N (ammonia) -> NC1CC(=O)N(N)C1 + [H][H] (hydrogen): ΔH 16.8 kcal/mol
  broken: C-H in NN1CCCC1=O 98.6, N-H in N (ammonia) 107.2
  formed: C-N in NC1CC(=O)N(N)C1 84.9, H-H in [H][H] (hydrogen) 104.1